**Conformers (computed, gas phase, atoms numbered as in the SMILES, hydrogens last, ±0.004 eV)**

**COC(=O)[C@H](Cl)CC(C)=O**

conformer: shape, ΔE (eV)
1: C1-O2-C3-O4 0°; O2-C3-C5-Cl6 -82°; C3-C5-C7-C8 -64°; C5-C7-C8-C9 169°, 0.000
2: C1-O2-C3-O4 -1°; O2-C3-C5-Cl6 91°; C3-C5-C7-C8 -59°; C5-C7-C8-C9 175°, 0.069
3: C1-O2-C3-O4 -2°; O2-C3-C5-Cl6 88°; C3-C5-C7-C8 -59°; C5-C7-C8-C9 -176°, 0.071
4: C1-O2-C3-O4 -3°; O2-C3-C5-Cl6 -74°; C3-C5-C7-C8 -170°; C5-C7-C8-C9 -154°, 0.077

**CC(=O)[C@H]1CCN(S(C)(=O)=O)C(=O)C1**

1: C1-C2-C4-C5 155°; C6-N7-S8-C9 131°, 0.000
2: C1-C2-C4-C5 87°; C6-N7-S8-C9 -112°, 0.009
3: C1-C2-C4-C5 84°; C6-N7-S8-C9 -124°, 0.037
4: C1-C2-C4-C5 -78°; C6-N7-S8-C9 -132°, 0.045
5: C1-C2-C4-C5 -85°; C6-N7-S8-C9 132°, 0.072

**COC[C@H](CN)c1ccco1**

1: C1-O2-C3-C4 179°; O2-C3-C4-C5 -62°; C3-C4-C5-N6 174°; C4-C5-N6-H20 65°; C3-C4-C7-C8 -123°, 0.000
2: C1-O2-C3-C4 -179°; O2-C3-C4-C5 -53°; C3-C4-C5-N6 -53°; C4-C5-N6-H20 67°; C3-C4-C7-C8 -122°, 0.019
3: C1-O2-C3-C4 -179°; O2-C3-C4-C5 60°; C3-C4-C5-N6 -75°; C4-C5-N6-H20 -67°; C3-C4-C7-C8 19°; hydrogen bond N6-H···O2 2.24 Å, 0.026
4: C1-O2-C3-C4 -70°; O2-C3-C4-C5 -55°; C3-C4-C5-N6 172°; C4-C5-N6-H20 64°; C3-C4-C7-C8 -125°, 0.031
5: C1-O2-C3-C4 -176°; O2-C3-C4-C5 60°; C3-C4-C5-N6 64°; C4-C5-N6-H20 77°; C3-C4-C7-C8 29°, 0.037

**NC(=O)CNC(=O)OCC(=O)O**

1: H13-N1-C2-O3 174°; N1-C2-C4-N5 66°; C2-C4-N5-C6 -81°; C4-N5-C6-O7 -6°; N5-C6-O8-C9 -172°; hydrogen bond N1-H···O7 2.11 Å, 0.000
2: H13-N1-C2-O3 -166°; N1-C2-C4-N5 25°; C2-C4-N5-C6 -87°; C4-N5-C6-O7 175°; N5-C6-O8-C9 169°; hydrogen bond N1-H···O11 2.11 Å, 0.007
3: H13-N1-C2-O3 5°; N1-C2-C4-N5 68°; C2-C4-N5-C6 -83°; C4-N5-C6-O7 2°; N5-C6-O8-C9 174°; hydrogen bond N1-H···O7 2.07 Å, 0.021
4: H13-N1-C2-O3 177°; N1-C2-C4-N5 68°; C2-C4-N5-C6 -83°; C4-N5-C6-O7 1°; N5-C6-O8-C9 178°; hydrogen bond N1-H···O7 2.08 Å, 0.059
5: H13-N1-C2-O3 2°; N1-C2-C4-N5 178°; C2-C4-N5-C6 -176°; C4-N5-C6-O7 -4°; N5-C6-O8-C9 169°; hydrogen bond O12-H···O7 1.75 Å, 0.077